Calculated proton affinities of NCC(N)C(=O)OCO (isolated molecules, 298.15 K, ±0.5 kcal/mol)

| ion formed | atom | proton affinity (kcal/mol) |
| --- | --- | --- |
| NC(C[NH3+])C(=O)OCO | N | 226.7 |
| NCC([NH3+])C(=O)OCO | N | 226.2 |